Electron affinities of radicals, calculated (isolated molecules, 298.15 K, machine-learned potential, ±2 kJ/mol)

radical: anion; electron affinity (kJ/mol)
- C#Cc1cccc(NC(=O)[CH]C)c1: C#Cc1cccc(NC(=O)[CH-]C)c1; 176
- C#Cc1cccc(NC(=O)[CH]C2CC2)c1: C#Cc1cccc(NC(=O)[CH-]C2CC2)c1; 177
- C#Cc1cccc([N]C(=O)CC)c1: C#Cc1cccc([N-]C(=O)CC)c1; 275
- C#Cc1cccc([N]C(=O)CC2CC2)c1: C#Cc1cccc([N-]C(=O)CC2CC2)c1; 280
- [C]#Cc1cccc(NC(=O)CC2CC2)c1: [C-]#Cc1cccc(NC(=O)CC2CC2)c1; 316
- [C]#Cc1cccc(NC(=O)CC)c1: [C-]#Cc1cccc(NC(=O)CC)c1; 318